## Enthalpies of isomers (calculated, gas phase, 298.15 K)

### C8H13NO2 (±0.9 kJ/mol)

| isomer | enthalpy above the lowest of these (kJ/mol) |
| --- | --- |
| O=C[C@]12NCCC[C@@H]1CCO2 | 30 |
| O=C[C@]12NCCC[C@H]1CCO2 | 0 |

### C8H10S (±0.8 kJ/mol)

| isomer | enthalpy above the lowest of these (kJ/mol) |
| --- | --- |
| C=C[C@@H]1C=C[C@H](S)C=C1 | 0 |
| C=C[C@@H]1C=C[C@@H](S)C=C1 | 0 |

### C13H13Cl (±1 kJ/mol)

| isomer | enthalpy above the lowest of these (kJ/mol) |
| --- | --- |
| C=C(/C=C/C1CC1)c1ccc(Cl)cc1 | 0 |
| C=C(/C=C\C1CC1)c1ccc(Cl)cc1 | 8 |

### C7H13NO3 (±0.9 kJ/mol)

| isomer | enthalpy above the lowest of these (kJ/mol) |
| --- | --- |
| O=C(O)[C@H]1CCN[C@H]1CCO | 11 |
| O=C(O)[C@H]1CCN[C@@H]1CCO | 0 |

### C6H7F2N (±1.7 kJ/mol)

| isomer | enthalpy above the lowest of these (kJ/mol) |
| --- | --- |
| FC(F)C1C=CNC=C1 | 0 |
| C#CCC(=N)CC(F)F | 124 |
| N#CC[C@H]1C[C@@H]1C(F)F | 23 |
| CC#CC(=N)CC(F)F | 107 |
| CC#C/C=N\CC(F)F | 138 |

### C8H8N2O (±0.9 kJ/mol)

| isomer | enthalpy above the lowest of these (kJ/mol) |
| --- | --- |
| N#CC[N@]1C[C@H]1c1ccco1 | 0 |
| N#CC[N@]1C[C@@H]1c1ccco1 | 5 |